Computed geometry (gas phase, Å, at the energy minimum):

54
C16H30N3O4P
H 2.818 0.878 3.086
H 1.994 -2.265 3.497
H 3.610 0.862 1.489
H -2.114 -0.363 0.498
O 0.422 1.252 2.316
H -1.189 3.528 -1.476
C 0.182 -0.234 -1.095
C 1.911 2.873 -0.200
C -0.608 1.939 -0.146
H 2.129 -4.113 -1.786
C 3.188 0.247 2.279
H -0.615 2.533 0.767
N 0.523 0.250 1.284
C -0.719 -2.522 -1.800
H 2.942 3.175 -0.380
H 3.962 -0.413 2.672
H -3.488 -2.520 -2.237
C -1.525 -2.096 -3.015
O -1.678 0.444 2.750
H -0.197 -1.862 0.184
C -2.895 -0.581 -1.539
N -0.771 2.175 3.928
H -1.581 1.462 -0.221
C -2.932 -1.658 -2.620
H 0.712 4.622 -0.608
C -0.662 -1.439 -0.708
H 1.654 -2.998 -0.493
N 1.814 1.431 -0.406
C 0.515 0.876 -0.046
H -2.432 0.322 -1.950
H 0.324 -2.102 2.928
H 1.060 -0.815 3.903
H -2.581 -1.981 0.051
H -3.470 -1.300 -3.499
H -1.237 -3.374 -1.328
C 1.282 -3.661 -1.277
H 0.103 2.589 4.193
C -0.339 2.862 -1.329
H -0.998 -1.284 -3.514
H 1.981 1.208 -1.381
O 0.590 -0.061 -2.222
H -0.241 2.265 -2.237
H 1.420 3.901 -2.042
C 1.247 -1.561 3.129
H 1.706 3.070 0.854
H -3.907 -0.309 -1.237
H -1.564 -2.938 -3.707
P 1.866 -0.809 1.582
C -2.108 -1.070 -0.329
O 0.540 -2.966 -2.254
H -1.497 2.120 4.617
C 0.944 3.669 -1.089
H 0.679 -4.453 -0.818
C -0.771 1.194 2.982

Structure: CO[C@@H]1CCCC[C@@H]1C(=O)[C@]1(N(OC(N)=O)P(C)C)CCCCN1

54
C16H30N3O4P
H 4.414 -0.201 1.626
H 1.344 -2.733 1.247
N -1.635 -0.531 1.028
C -0.686 -2.667 1.127
H -0.641 1.631 3.102
C -3.508 0.626 -1.086
H -2.107 -1.948 3.491
O -0.520 -1.344 1.439
C 0.129 0.956 0.211
H -4.070 -0.832 -2.588
H -2.439 1.943 0.277
O 0.073 2.022 0.785
O 1.200 1.140 -2.332
H 1.924 -0.276 1.891
H -3.631 -1.904 2.585
H 3.926 1.246 -2.390
H 2.359 2.206 -3.694
H 0.561 -4.228 0.956
H -1.837 -1.992 -2.587
H -1.771 1.865 -1.343
H -4.007 0.075 -0.286
H -2.768 0.251 -3.072
C 4.393 0.604 -0.379
H 4.561 1.626 -0.028
C 2.108 1.172 -1.234
C 3.481 0.635 -1.603
C 1.477 0.340 -0.123
H -0.403 -0.278 -1.938
C -1.186 0.225 -0.154
H 3.354 -0.374 -2.004
H -3.492 -1.042 4.129
H 3.687 -1.257 0.426
O -1.717 -3.200 0.828
H 2.193 2.207 -0.876
H -4.196 1.406 -1.415
C -2.962 -1.329 3.220
C -2.236 1.270 -0.552
H 1.229 3.173 -2.719
N -0.930 -0.746 -1.208
H 5.368 0.199 -0.652
C -3.174 -0.322 -2.231
H -0.400 -0.043 3.663
H 1.327 -0.674 -0.498
C 2.388 0.323 1.105
H -2.581 -1.982 -0.997
H 2.472 1.341 1.491
C -1.134 0.745 3.496
C 1.371 2.217 -3.230
C -2.147 -1.345 -1.766
H -1.600 1.001 4.449
C 3.769 -0.213 0.747
P -2.463 0.200 2.357
N 0.514 -3.292 1.314
H 0.618 2.109 -4.005

Structure: CO[C@@H]1CCCC[C@H]1C(=O)[C@@]1(N(OC(N)=O)P(C)C)CCCCN1